## Reaction enthalpies from bond strengths (computed, gas phase, 298.15 K, bond dissociation enthalpies in kJ/mol, ±2 kJ/mol)

Oc1ccc(Cl)nn1 + methane (C) → methanol (CO) + Clc1cccnn1
Broken: O-C in Oc1ccc(Cl)nn1 485, C-H in methane (C) 438
Formed: O-C in methanol (CO) 384, C-H in Clc1cccnn1 459
ΔH = 923 - 843 = 80 kJ/mol

Sc1ccc(C2CC2)nn1 + methane (C) → Cc1ccc(S)nn1 + cyclopropane (C1CC1)
Broken: C-C in Sc1ccc(C2CC2)nn1 471, C-H in methane (C) 438
Formed: C-C in Cc1ccc(S)nn1 428, C-H in cyclopropane (C1CC1) 455
ΔH = 909 - 883 = 26 kJ/mol